Computed bonds broken and formed (gas phase, 298.15 K, bond dissociation enthalpies in kcal/mol, from a machine-learned potential, ±0.5 kcal/mol)

Nc1ncnn1C(F)F + chlorine, ClCl -> hydrogen chloride, Cl + Nc1ncnn1C(F)(F)Cl
Broken: H-C in Nc1ncnn1C(F)F 104.5, Cl-Cl in chlorine, ClCl 57.8
Formed: H-Cl in hydrogen chloride, Cl 103.0, C-Cl in Nc1ncnn1C(F)(F)Cl 82.7
ΔH = 162.3 - 185.7 = -23.4 kcal/mol